**Calculated bond dissociation enthalpy by substituent (isolated molecules, 298.15 K, from a machine-learned potential, ±2 kJ/mol)**

{"substituent": "2-furyl", "molecule": "C=CCOCOCc1ccco1", "product": "C=CCOC[O] + [CH2]c1ccco1", "bond_dissociation_enthalpy_kj_per_mol": 287.3}
{"substituent": "2-thienyl", "molecule": "C=CCOCOCc1cccs1", "product": "C=CCOC[O] + [CH2]c1cccs1", "bond_dissociation_enthalpy_kj_per_mol": 290.4}
{"substituent": "ethynyl", "molecule": "C#CCOCOCC=C", "product": "C#C[CH2] + C=CCOC[O]", "bond_dissociation_enthalpy_kj_per_mol": 299.1}
{"substituent": "mercapto", "molecule": "C=CCOCOCS", "product": "C=CCOC[O] + [CH2]S", "bond_dissociation_enthalpy_kj_per_mol": 332.2}
{"substituent": "H", "molecule": "C=CCOCOC", "product": "C=CCOC[O] + [CH3]", "bond_dissociation_enthalpy_kj_per_mol": 347.3}
{"substituent": "difluoromethyl", "molecule": "C=CCOCOCC(F)F", "product": "C=CCOC[O] + [CH2]C(F)F", "bond_dissociation_enthalpy_kj_per_mol": 356.2}
{"substituent": "methylsulfonyl", "molecule": "C=CCOCOCS(C)(=O)=O", "product": "C=CCOC[O] + [CH2]S(C)(=O)=O", "bond_dissociation_enthalpy_kj_per_mol": 361.5}
{"substituent": "acetoxy", "molecule": "C=CCOCOCOC(C)=O", "product": "C=CCOC[O] + [CH2]OC(C)=O", "bond_dissociation_enthalpy_kj_per_mol": 364.5}